Enthalpies of isomers, computed (isolated molecules, 298.15 K)

C5H7F3O5 (±2 kJ/mol)

| isomer | ΔH relative to the lowest isomer listed (kJ/mol) |
| --- | --- |
| COCOC(=O)OCOC(F)(F)F | 109 |
| O=C(O)COCOCOC(F)(F)F | 107 |
| CO[C@](O)(COC(F)(F)F)C(=O)O | 73 |
| O=C(O)[C@H](O)[C@@H](O)COC(F)(F)F | 40 |
| CC(=O)OCC(O)(O)OC(F)(F)F | 11 |
| O=C(O)C[C@H](O)[C@H](O)OC(F)(F)F | 8 |
| O=C(O)CC(O)(O)COC(F)(F)F | 0 |

C9H8ClNO2 (±1 kJ/mol)

| isomer | ΔH relative to the lowest isomer listed (kJ/mol) |
| --- | --- |
| CC(=O)O/N=C\c1ccc(Cl)cc1 | 8 |
| CC(=O)O/N=C/c1ccc(Cl)cc1 | 0 |

C9H13BFN5O5SSi (±1.4 kJ/mol)

| isomer | ΔH relative to the lowest isomer listed (kJ/mol) |
| --- | --- |
| CC[Si@](CC(=O)Nc1nncs1)(c1noc(B(O)O)n1)[C@@H](O)F | 5 |
| CC[Si@](CC(=O)Nc1nncs1)(c1noc(B(O)O)n1)[C@H](O)F | 0 |

C13H12N2O (±3 kJ/mol)

| isomer | ΔH relative to the lowest isomer listed (kJ/mol) |
| --- | --- |
| COCc1ccc(-c2ccc(C#N)cc2)[nH]1 | 3 |
| COc1ccc(-c2ccc(CC#N)[nH]2)cc1 | 0 |

C5H8OSi (±1.4 kJ/mol)

| isomer | ΔH relative to the lowest isomer listed (kJ/mol) |
| --- | --- |
| C#CCCC(=O)[SiH3] | 106 |
| C=C/C=C(\[SiH3])C=O | 7 |
| C#C[SiH2]CC(C)=O | 0 |

C13H23N3O (±3 kJ/mol)

| isomer | ΔH relative to the lowest isomer listed (kJ/mol) |
| --- | --- |
| NC[C@]1(/C=N\O)C[C@H]2NC[C@@H]3CCCC[C@@]32C1 | 155 |
| C1CC(/N=N/[C@H]2CC[C@H]3CCOC[C@@H]32)CCN1 | 149 |
| CN[C@]1(C#N)CCCC[C@@H]2CCO[C@@]2(CN)C1 | 91 |
| CC(C)(C)n1ncc(NC2CCCC2)c1CO | 73 |
| O=C(NC1CCC1)[C@]12CCC[C@@H]1NCCCN2 | 58 |
| C[C@H]1CC[C@@H](N(CC(C)(C)C)c2ncc[nH]2)O1 | 0 |

C13H20N4O4S2 (±1.4 kJ/mol)

| isomer | ΔH relative to the lowest isomer listed (kJ/mol) |
| --- | --- |
| CS(=O)(=O)[C@H]1CC[C@H]2C[C@H](NS(=O)(=O)c3cnnnc3)CC[C@H]21 | 13 |
| CS(=O)(=O)[C@H]1CC[C@@H]2C[C@H](NS(=O)(=O)c3cnnnc3)CC[C@H]21 | 10 |
| CS(=O)(=O)[C@H]1CC[C@H]2C[C@@H](NS(=O)(=O)c3cnnnc3)CC[C@@H]21 | 3 |
| CS(=O)(=O)[C@H]1CC[C@H]2C[C@H](NS(=O)(=O)c3cnnnc3)CC[C@@H]21 | 0 |

C12H15NOS (±1 kJ/mol)

| isomer | ΔH relative to the lowest isomer listed (kJ/mol) |
| --- | --- |
| C=C[C@H](N/C=C/CC(C)=O)c1cccs1 | 7 |
| C=C[C@H](N/C=C\CC(C)=O)c1cccs1 | 0 |